Calculated electron affinities of radicals (isolated molecules, 298.15 K, machine-learned potential, ±0.02 eV):

radical,anion,electron affinity (eV)
[O]C(=O)c1cc(O)on1,O=C([O-])c1cc(O)on1,3.910
[O]c1cc(C(=O)O)no1,O=C(O)c1cc([O-])on1,3.409